Starfish cut from germanium, Ge17H22, heated, 1.5 ps at each temperature, calculated

| temperature (K) | bonds left from before heating | pieces | outcome |
| --- | --- | --- | --- |
| 300 | 100% | 1 | holds its shape |
| 700 | 100% | 1 | holds its shape |
| 1100 | 100% | 1 | holds its shape |
| 1600 | 100% | 1 | holds its shape |
| 2200 | 100% | 1 | holds its shape |

Relaxed (Å):
Ge (-4.14, -1.42, -1.46); Ge (-2.77, -2.78, -0.03); Ge (-2.72, 0.09, -2.68); Ge (-1.36, -4.15, -1.42); Ge (-0.98, -0.95, -4.01); Ge (-1.40, -1.43, 1.42); Ge (-1.36, 1.48, -1.25); Ge (0.02, -5.57, -0.06); Ge (0.07, -2.70, -2.70); Ge (-0.06, -2.86, 2.81); Ge (0.02, 0.01, 0.10); Ge (-0.03, 2.63, -2.90); Ge (1.36, -4.23, 1.43); Ge (1.48, -1.38, -1.25); Ge (0.75, 0.76, -4.20); Ge (2.83, -2.79, 0.16); Ge (2.62, -0.04, -2.90); H (-4.92, -2.31, -2.43); H (-5.14, -0.60, -0.65); H (-3.65, -3.69, 0.84); H (-3.56, 1.00, -3.59); H (-2.24, -5.00, -2.35); H (-1.48, -1.43, -5.37); H (-2.32, -0.56, 2.29); H (-2.18, 2.39, -0.34); H (0.93, -6.42, -0.94); H (-0.86, -6.51, 0.77); H (0.98, -3.54, -3.60); H (0.81, -2.01, 3.75); H (-0.96, -3.75, 3.67); H (0.89, 0.85, 1.04); H (1.14, 3.40, -2.29); H (-0.91, 3.60, -3.69); H (2.20, -5.15, 2.32); H (1.09, 1.10, -5.64); H (3.69, -1.95, 1.10); H (3.75, -3.63, -0.73); H (3.40, 1.12, -2.29); H (3.59, -0.92, -3.69)